Calculated conformers (gas phase, atoms numbered as in the SMILES, hydrogens last, ±0.4 kJ/mol):

C[C@@H]1C[C@](C)(Cc2ccnc(S)n2)[C@H]1C#N:

conformer: shape | ΔE (kJ/mol)
1: C3-C4-C6-C7 -173°; C4-C6-C7-C8 -145°; N10-C11-S12-H30 173° | 0.0
2: C3-C4-C6-C7 -165°; C4-C6-C7-C8 -102°; N10-C11-S12-H30 1° | 2.7
3: C3-C4-C6-C7 72°; C4-C6-C7-C8 106°; N10-C11-S12-H30 0° | 4.1
4: C3-C4-C6-C7 -45°; C4-C6-C7-C8 99°; N10-C11-S12-H30 179° | 4.3

[SiH3]CSCBr:

1: Si1-C2-S3-C4 180°; C2-S3-C4-Br5 -67° | 0.0
2: Si1-C2-S3-C4 77°; C2-S3-C4-Br5 67° | 0.8
3: Si1-C2-S3-C4 -63°; C2-S3-C4-Br5 84° | 8.2
4: Si1-C2-S3-C4 -179°; C2-S3-C4-Br5 180° | 12.2
5: Si1-C2-S3-C4 -78°; C2-S3-C4-Br5 -179° | 15.1

12
[SiH3]CSCBr conformer 1, 0.0 kJ/mol
Si -1.0327 -1.5496 1.1876
C 0.1262 -0.2648 0.4560
S -0.4479 0.2558 -1.1659
C 0.8074 1.4413 -1.5794
Br 0.8002 3.0554 -0.4698
H -2.3702 -0.9640 1.3849
H -1.1328 -2.7087 0.2821
H -0.4845 -1.9848 2.4857
H 1.1311 -0.6836 0.3755
H 0.1640 0.6051 1.1146
H 0.6357 1.7733 -2.5975
H 1.8033 1.0247 -1.4738

12
[SiH3]CSCBr conformer 2, 0.8 kJ/mol
Si -1.5410 -0.7181 0.4576
C 0.2982 -0.6943 0.8256
S 1.2997 -0.6949 -0.6846
C 1.1312 1.0035 -1.1668
Br 1.9925 2.2795 0.0488
H -1.8819 0.3836 -0.4636
H -1.8869 -2.0026 -0.1755
H -2.3168 -0.5540 1.7033
H 0.5816 -1.5996 1.3639
H 0.6068 0.1526 1.4404
H 0.0959 1.3198 -1.2228
H 1.6209 1.1246 -2.1264

12
[SiH3]CSCBr conformer 3, 8.2 kJ/mol
Si 1.4638 0.5636 0.5780
C -0.3604 0.4793 1.0479
S -1.3255 -0.9618 0.5410
C -1.2568 -0.8604 -1.2262
Br 0.3372 -1.6513 -2.0628
H 1.6296 0.9723 -0.8267
H 2.0641 1.6035 1.4410
H 2.1227 -0.7281 0.8290
H -0.8787 1.3889 0.7378
H -0.4127 0.4502 2.1385
H -1.2907 0.1673 -1.5727
H -2.0928 -1.4234 -1.6247

12
[SiH3]CSCBr conformer 4, 12.2 kJ/mol
Si 2.1299 -0.0502 -0.6643
C 0.4642 0.3839 0.0919
S -0.7433 -0.8985 -0.2911
C -2.1592 -0.1696 0.5420
Br -3.6867 -1.3294 0.3086
H 2.0009 -0.1552 -2.1283
H 3.0877 1.0197 -0.3264
H 2.6059 -1.3322 -0.1156
H 0.5787 0.4799 1.1736
H 0.1307 1.3434 -0.3089
H -2.4208 0.7904 0.1082
H -1.9879 -0.0823 1.6103

CN(C)[C@@H]1C[C@@H]1S(=O)(=O)C[P@](C)N(O)c1nnns1:

1: C1-N2-C4-C5 -76°; C5-C6-S7-O8 92°; C6-S7-C10-P11 61°; S7-C10-P11-C12 145°; C10-P11-N13-O14 49°; hydrogen bond O14-H···O8 1.78 Å | 0.0
2: C1-N2-C4-C5 -73°; C5-C6-S7-O8 0°; C6-S7-C10-P11 52°; S7-C10-P11-C12 154°; C10-P11-N13-O14 47°; hydrogen bond O14-H···O9 1.88 Å | 11.5
3: C1-N2-C4-C5 -77°; C5-C6-S7-O8 94°; C6-S7-C10-P11 179°; S7-C10-P11-C12 52°; C10-P11-N13-O14 75°; hydrogen bond O14-H···O8 1.86 Å | 14.9
4: C1-N2-C4-C5 -74°; C5-C6-S7-O8 -137°; C6-S7-C10-P11 -76°; S7-C10-P11-C12 -179°; C10-P11-N13-O14 47°; hydrogen bond O14-H···N16 1.97 Å | 16.7
5: C1-N2-C4-C5 160°; C5-C6-S7-O8 -147°; C6-S7-C10-P11 -174°; S7-C10-P11-C12 57°; C10-P11-N13-O14 -52°; hydrogen bond O14-H···O8 1.78 Å | 18.3

CN(C)[C@@H]1C[C@H]1S(=O)(=O)C[P@](C)N(O)c1nnns1:

1: C1-N2-C4-C5 151°; C5-C6-S7-O8 -96°; C6-S7-C10-P11 50°; S7-C10-P11-C12 152°; C10-P11-N13-O14 48°; hydrogen bond O14-H···O8 1.82 Å | 0.0
2: C1-N2-C4-C5 153°; C5-C6-S7-O8 162°; C6-S7-C10-P11 163°; S7-C10-P11-C12 158°; C10-P11-N13-O14 44°; hydrogen bond O14-H···O8 1.81 Å | 12.8
3: C1-N2-C4-C5 153°; C5-C6-S7-O8 -99°; C6-S7-C10-P11 -163°; S7-C10-P11-C12 -172°; C10-P11-N13-O14 46°; hydrogen bond O14-H···N16 1.94 Å | 17.7
4: C1-N2-C4-C5 -83°; C5-C6-S7-O8 32°; C6-S7-C10-P11 -175°; S7-C10-P11-C12 55°; C10-P11-N13-O14 -50°; hydrogen bond O14-H···O9 1.78 Å | 17.7
5: C1-N2-C4-C5 -83°; C5-C6-S7-O8 -98°; C6-S7-C10-P11 177°; S7-C10-P11-C12 54°; C10-P11-N13-O14 75°; hydrogen bond O14-H···O8 1.85 Å | 19.2

OC[C@@]12CCC[C@@H]1CCNCS2:

1: H13-O1-C2-C3 38°; O1-C2-C3-C4 66° | 0.0
2: H13-O1-C2-C3 42°; O1-C2-C3-C4 62° | 11.3
3: H13-O1-C2-C3 46°; O1-C2-C3-C4 57° | 15.1
4: H13-O1-C2-C3 44°; O1-C2-C3-C4 61° | 15.4
5: H13-O1-C2-C3 -76°; O1-C2-C3-C4 172°; hydrogen bond N10-H···O1 2.16 Å | 17.7

OC[C@@]12CCC[C@H]1CCNCS2:

1: H13-O1-C2-C3 -57°; O1-C2-C3-C4 166° | 0.0
2: H13-O1-C2-C3 -23°; O1-C2-C3-C4 -179°; hydrogen bond O1-H···N10 2.00 Å | 2.1
3: H13-O1-C2-C3 -33°; O1-C2-C3-C4 -161°; hydrogen bond O1-H···N10 1.80 Å | 4.3
4: H13-O1-C2-C3 47°; O1-C2-C3-C4 58° | 8.4
5: H13-O1-C2-C3 53°; O1-C2-C3-C4 59° | 11.2